Computed conformers (gas phase, atoms numbered as in the SMILES, hydrogens last, ±0.1 kcal/mol)

NCC#CCc1ccccc1

| conformer | shape | relative energy (kcal/mol) |
| --- | --- | --- |
| 1 | H12-N1-C2-C3 -58°; C4-C5-C6-C7 89° | 0.00 |
| 2 | H12-N1-C2-C3 -58°; C4-C5-C6-C7 -90° | 0.05 |
| 3 | H12-N1-C2-C3 58°; C4-C5-C6-C7 62° | 1.30 |
| 4 | H12-N1-C2-C3 57°; C4-C5-C6-C7 -90° | 1.39 |
| 5 | H12-N1-C2-C3 -175°; C4-C5-C6-C7 -90° | 1.44 |

NCCC#CCBr

| conformer | shape | relative energy (kcal/mol) |
| --- | --- | --- |
| 1 | H8-N1-C2-C3 65°; N1-C2-C3-C4 -62° | 0.00 |
| 2 | H8-N1-C2-C3 -61°; N1-C2-C3-C4 -59° | 0.03 |
| 3 | H8-N1-C2-C3 172°; N1-C2-C3-C4 -180° | 0.92 |
| 4 | H8-N1-C2-C3 59°; N1-C2-C3-C4 -180° | 1.01 |
| 5 | H8-N1-C2-C3 -174°; N1-C2-C3-C4 64° | 2.07 |

NCCC#CCC=O

| conformer | shape | relative energy (kcal/mol) |
| --- | --- | --- |
| 1 | H9-N1-C2-C3 -56°; N1-C2-C3-C4 56°; C5-C6-C7-O8 0° | 0.00 |
| 2 | H9-N1-C2-C3 64°; N1-C2-C3-C4 -63°; C5-C6-C7-O8 -136° | 0.38 |
| 3 | H9-N1-C2-C3 -56°; N1-C2-C3-C4 60°; C5-C6-C7-O8 137° | 0.46 |
| 4 | H9-N1-C2-C3 -56°; N1-C2-C3-C4 60°; C5-C6-C7-O8 -137° | 0.51 |
| 5 | H9-N1-C2-C3 -59°; N1-C2-C3-C4 -179°; C5-C6-C7-O8 -136° | 1.09 |